## Tautomers (calculated, isolated molecules, 298.15 K, ±0.02 eV)

tautomer A: tautomer B; ΔH (A to B) (eV); ΔG (A to B) (eV)
CC(=O)OC=C(O)CC1CC1: CC(=O)OCC(=O)CC1CC1; -0.381; -0.374
CC(=O)OCC(O)=CC1CC1: CC(=O)OCC(=O)CC1CC1; -0.390; -0.423
C=C(O)OCC(=O)CC1CC1: CC(=O)OCC(=O)CC1CC1; -1.138; -1.164
C=C(O)OCC(O)=CC1CC1: CC(=O)OCC(=O)CC1CC1; -1.520; -1.546